Heats of reaction, computed (gas phase, 298.15 K, machine-learned potential, ±3 kJ/mol):

reaction: ΔH (kJ/mol)
N (ammonia) + O=C(O)C1CN(O)CCO1 -> NC(=O)C1CN(O)CCO1 + O (water): -18.7
CC1CN(O)CCO1 + NC=O (formamide) -> NC(=O)C1CN(O)CCO1 + C (methane): -33.1
CC(CCC(C)(C)C)c1cccc(Cl)c1 + Cl (hydrogen chloride) -> CC(CCC(C)(C)C)c1ccccc1 + ClCl (chlorine): 124.7
CC(C)(C)CCC(CCl)c1ccccc1 + Cl (hydrogen chloride) -> CC(CCC(C)(C)C)c1ccccc1 + ClCl (chlorine): 121.1
C#CCC(O)C(O)CC(=C)C -> C#CCC(O)C(=O)CC(=C)C + [H][H] (hydrogen): 70.7
C#CCC(O)C(CC(=C)C)=NO + O (water) -> C#CCC(O)C(=O)CC(=C)C + NO (hydroxylamine): 42.9
NC(CO)C(=O)O + O=C(O)CO -> NC(CO)C(=O)OCC(=O)O + O (water): -5.0
CCO (ethanol) + NCC(=O)OCC(=O)O -> NC(CO)C(=O)OCC(=O)O + C (methane): -28.4